Conformers, calculated (gas phase, atoms numbered as in the SMILES, hydrogens last, machine-learned potential, ±0.1 kcal/mol):

**C[C@@H](Cc1ccc(C#N)cc1)OC(=O)CC1CC1**

conformer  shape                                                                                             energy above the lowest (kcal/mol)
1          C1-C2-C3-C4 175°; C2-C3-C4-C5 78°; C1-C2-O12-C13 136°; C2-O12-C13-O14 -4°; O12-C13-C15-C16 -169°  0.00
2          C1-C2-C3-C4 -73°; C2-C3-C4-C5 103°; C1-C2-O12-C13 156°; C2-O12-C13-O14 0°; O12-C13-C15-C16 -174°  0.29
3          C1-C2-C3-C4 -72°; C2-C3-C4-C5 106°; C1-C2-O12-C13 158°; C2-O12-C13-O14 -1°; O12-C13-C15-C16 172°  0.31
4          C1-C2-C3-C4 -73°; C2-C3-C4-C5 104°; C1-C2-O12-C13 156°; C2-O12-C13-O14 2°; O12-C13-C15-C16 95°    0.40
5          C1-C2-C3-C4 -176°; C2-C3-C4-C5 85°; C1-C2-O12-C13 87°; C2-O12-C13-O14 -1°; O12-C13-C15-C16 174°   0.59

**C[C@@H](Cc1ccc(Cl)cc1)OC(=O)CCN**

conformer  shape                                                                                             energy above the lowest (kcal/mol)
1          C1-C2-C3-C4 -71°; C2-C3-C4-C5 104°; C1-C2-O11-C12 157°; C2-O11-C12-O13 0°; O11-C12-C14-C15 177°   0.00
2          C1-C2-C3-C4 174°; C2-C3-C4-C5 76°; C1-C2-O11-C12 133°; C2-O11-C12-O13 -7°; O11-C12-C14-C15 -167°  0.18
3          C1-C2-C3-C4 -175°; C2-C3-C4-C5 90°; C1-C2-O11-C12 85°; C2-O11-C12-O13 -1°; O11-C12-C14-C15 -176°  0.40
4          C1-C2-C3-C4 -65°; C2-C3-C4-C5 -74°; C1-C2-O11-C12 82°; C2-O11-C12-O13 0°; O11-C12-C14-C15 -177°   0.66
5          C1-C2-C3-C4 55°; C2-C3-C4-C5 79°; C1-C2-O11-C12 81°; C2-O11-C12-O13 1°; O11-C12-C14-C15 -175°     0.86